Distorted molecules: calculated forces (meV/Å, ±9) and positions (Å); atoms in the order of the SMILES, hydrogens last

**CC(C)(C)[C@H]1C=C1C=O**

Energy above the relaxed shape: 810 meV

atom Fx Fy Fz x y z
C1 -67 -26 -40 1.262 -1.081 -0.791
C2 -32 90 56 0.616 -0.251 0.318
C3 -12 4 7 0.946 1.222 0.109
C4 28 8 3 1.138 -0.709 1.678
C5 -992 1173 457 -0.886 -0.493 0.272
C6 4376 -5589 -10715 -1.947 0.597 0.824
C7 -466 894 4738 -1.815 0.338 -0.562
C8 -53 52 98 -2.253 0.727 -1.895
O9 65 -59 -46 -1.737 0.320 -2.913
H10 8 0 5 0.886 -0.776 -1.768
H11 5 -12 0 1.040 -2.141 -0.660
H12 5 9 9 2.345 -0.960 -0.781
H13 -5 -9 -3 0.492 1.845 0.881
H14 16 -5 0 2.025 1.370 0.146
H15 2 -2 0 0.589 1.574 -0.860
H16 -12 -3 -9 2.223 -0.599 1.732
H17 -4 -18 9 0.897 -1.758 1.852
H18 -9 0 -4 0.697 -0.120 2.483
H19 -65 30 52 -1.150 -1.540 0.412
H20 -2805 3470 5351 -2.326 1.066 1.552
H21 15 -5 31 -3.095 1.436 -1.926

**CC(C)(C)[C@H](O)CC=O**

Energy above the relaxed shape: 1791 meV

atom Fx Fy Fz x y z
C1 -1206 -1988 798 -2.062 -0.032 0.717
C2 1299 10058 -588 -0.876 -0.062 -0.128
C3 -218 -1406 114 -0.609 1.748 -0.245
C4 -472 -2234 -1060 -1.073 -0.339 -1.540
C5 892 -2452 817 0.371 -0.457 0.505
O6 -352 194 -279 0.516 0.056 1.820
C7 -263 139 -224 1.681 -0.294 -0.253
C8 -40 -90 128 2.825 -1.026 0.385
O9 29 41 -40 2.760 -1.610 1.444
H10 -949 -299 659 -2.236 -1.106 0.818
H11 313 -23 -201 -1.937 0.387 1.713
H12 272 -25 -203 -2.946 0.412 0.259
H13 -95 -286 -4 -1.516 2.231 -0.613
H14 -6 -209 69 -0.370 2.167 0.730
H15 47 -199 -49 0.196 1.995 -0.937
H16 55 39 300 -2.000 0.063 -1.950
H17 -202 -525 -1049 -1.168 -1.427 -1.506
H18 97 67 376 -0.273 -0.086 -2.236
H19 868 -749 514 0.139 -1.528 0.554
H20 -9 -75 -75 1.176 -0.496 2.250
H21 7 5 11 1.610 -0.648 -1.285
H22 -32 -8 -4 1.967 0.761 -0.309
H23 -35 24 -8 3.777 -1.008 -0.173

**CC(=O)O/C=N/CCC#N**

Energy above the relaxed shape: 1092 meV

atom Fx Fy Fz x y z
C1 -439 43 -2017 1.022 3.179 -1.568
C2 -5572 2237 1912 0.317 2.376 -0.566
O3 4012 -1496 -1871 -0.749 2.778 0.025
O4 953 -1151 40 0.809 1.160 -0.424
C5 -2240 2531 247 0.155 0.270 0.392
N6 2779 -2232 -425 0.640 -0.813 0.637
C7 -2178 1219 2118 -0.021 -1.749 1.457
C8 5030 -394 -1269 -0.548 -2.898 0.663
C9 1441 -361 1008 -1.479 -2.533 -0.289
N10 -3162 1550 -3566 -2.126 -2.168 -1.125
H11 201 141 1260 0.903 2.722 -2.599
H12 929 204 23 2.059 3.182 -1.337
H13 142 -209 519 0.605 4.181 -1.678
H14 261 94 -216 -0.802 0.639 0.784
H15 -372 121 -841 0.620 -2.068 2.311
H16 1064 -365 59 -0.966 -1.269 1.887
H17 -1638 602 516 0.381 -3.378 0.152
H18 -1211 -2536 2506 -0.968 -3.618 1.220

**C=C[C@H](S/C=C/C(F)(F)F)c1ccco1**

Energy above the relaxed shape: 717 meV

atom Fx Fy Fz x y z
C1 7 -8 17 -0.636 2.238 1.696
C2 -1 6 27 0.598 1.878 1.356
C3 -18 40 -30 1.068 1.460 -0.012
S4 31 34 16 -0.214 1.507 -1.316
C5 3 26 -42 -1.202 0.156 -0.849
C6 709 7 -200 -2.424 -0.058 -1.340
C7 7224 -1498 -3301 -3.211 -1.268 -0.982
F8 399 -660 -954 -3.479 -2.017 -2.063
F9 947 -649 302 -2.585 -2.056 -0.103
F10 -9294 2708 4228 -4.253 -0.979 -0.511
C11 1 -22 22 1.752 0.144 0.044
C12 11 2 -6 1.697 -0.887 0.928
C13 -10 -4 18 2.556 -1.908 0.407
C14 25 3 -40 3.061 -1.415 -0.748
O15 -2 -2 2 2.585 -0.164 -0.987
H16 9 3 -7 -1.445 2.256 0.980
H17 7 -2 -15 -0.857 2.528 2.713
H18 -14 -1 -8 1.380 1.869 2.108
H19 7 2 9 1.786 2.198 -0.381
H20 -14 -3 -35 -0.750 -0.550 -0.163
H21 -11 15 -15 -2.911 0.620 -2.027
H22 -2 -2 -6 1.120 -0.910 1.837
H23 4 -2 1 2.763 -2.872 0.834
H24 -15 7 17 3.742 -1.804 -1.483

**C[Si](C)(C)/C=C/C=C/B(O)O**

Energy above the relaxed shape: 4743 meV

atom Fx Fy Fz x y z
C1 -3215 -8224 5462 -0.252 -2.236 -1.692
Si2 3733 -2199 -2902 0.376 -2.153 0.092
C3 -4425 -1438 -988 2.265 -2.660 -0.070
C4 2483 3265 4208 -0.408 -3.324 1.198
C5 -4353 5285 -4612 0.539 -0.531 0.666
C6 1896 -804 3540 -0.146 0.515 -0.125
C7 -2325 -4253 -7856 -0.307 1.951 0.398
C8 1365 4044 3264 -0.893 2.827 -0.445
B9 -3799 -1286 -6151 -0.851 4.427 0.130
O10 2143 513 4359 -0.423 4.752 1.274
O11 1208 -6134 -835 -1.530 5.381 -0.720
H12 598 2895 1307 -0.281 -3.431 -2.094
H13 4468 4569 -5880 0.223 -1.770 -2.338
H14 -2284 980 -192 -1.271 -2.087 -1.750
H15 1649 -122 3756 2.681 -2.727 0.834
H16 -209 -1438 -324 2.332 -3.631 -0.487
H17 1842 2630 -2150 2.888 -2.156 -0.673
H18 489 -3577 -786 -0.309 -4.275 0.903
H19 -1447 -902 -2920 0.098 -3.100 2.319
H20 -2715 415 530 -1.393 -3.045 1.227
H21 1296 750 3356 0.773 -0.059 1.520
H22 -176 -476 -396 -0.553 0.385 -1.106
H23 2309 1651 5417 0.123 2.129 1.238
H24 -357 -809 -710 -1.222 2.709 -1.441
H25 -94 60 -144 -0.447 5.656 1.579
H26 -75 4604 1647 -1.561 6.222 -0.447

**C#CCC(=O)CC(=O)CC#N**

Energy above the relaxed shape: 752 meV

atom Fx Fy Fz x y z
C1 -2344 -2594 -1785 -2.524 -2.471 0.287
C2 1379 1581 88 -1.787 -1.803 0.927
C3 360 705 2174 -0.869 -0.847 1.477
C4 -1932 -1849 1617 -0.487 0.413 0.656
O5 630 178 -709 -0.499 1.487 1.203
C6 600 180 -1808 -0.331 0.131 -0.786
C7 1072 3159 -3390 0.492 1.205 -1.414
O8 -201 -2384 2732 0.233 1.907 -2.427
C9 -1716 -2800 1542 1.892 1.554 -0.810
C10 1646 -1461 1360 2.321 0.393 0.059
N11 -1269 2634 -2199 2.674 -0.498 0.768
H12 636 848 568 -3.169 -3.190 -0.228
H13 575 -80 -767 -1.312 -0.487 2.443
H14 -39 208 -124 0.061 -1.366 1.751
H15 -31 428 641 0.144 -0.843 -1.027
H16 -131 346 274 -1.296 0.043 -1.290
H17 853 9 -801 2.554 1.814 -1.585
H18 -92 894 587 1.735 2.373 -0.155